Bond lengths and angles, calculated (isolated molecules, atoms numbered as in the SMILES, hydrogens last)

COC/C=C/C=N\B(O)O:

| bond | length (Å) |
| --- | --- |
| C1-O2 | 1.415 |
| O2-C3 | 1.405 |
| C3-C4 | 1.499 |
| C4=C5 | 1.337 |
| C5-C6 | 1.462 |
| C6=N7 | 1.269 |
| N7-B8 | 1.441 |
| B8-O9 | 1.369 |
| B8-O10 | 1.364 |

| angle | value (degrees) |
| --- | --- |
| C1-O2-C3 | 112.4 |
| O2-C3-C4 | 113.9 |
| C3-C4-C5 | 124.6 |
| C4-C5-C6 | 121.4 |
| C5-C6-N7 | 126.2 |
| C6-N7-B8 | 127.3 |
| N7-B8-O9 | 121.1 |
| N7-B8-O10 | 120.1 |
| O9-B8-O10 | 118.7 |

COC/C=C/C=N\C(F)(F)F:

| bond | length (Å) |
| --- | --- |
| C1-O2 | 1.410 |
| O2-C3 | 1.400 |
| C3-C4 | 1.488 |
| C4=C5 | 1.338 |
| C5-C6 | 1.456 |
| C6=N7 | 1.280 |
| N7-C8 | 1.416 |
| C8-F9 | 1.341 |
| C8-F10 | 1.327 |
| C8-F11 | 1.341 |

| angle | value (degrees) |
| --- | --- |
| C1-O2-C3 | 111.6 |
| O2-C3-C4 | 110.4 |
| C3-C4-C5 | 124.6 |
| C4-C5-C6 | 118.8 |
| C5-C6-N7 | 130.0 |
| C6-N7-C8 | 118.4 |
| N7-C8-F9 | 112.7 |
| N7-C8-F10 | 109.6 |
| N7-C8-F11 | 112.8 |
| F9-C8-F10 | 107.1 |
| F9-C8-F11 | 107.3 |
| F10-C8-F11 | 107.1 |

COC/C=C\C=N\C(F)(F)F:

| bond | length (Å) |
| --- | --- |
| C1-O2 | 1.412 |
| O2-C3 | 1.402 |
| C3-C4 | 1.490 |
| C4=C5 | 1.341 |
| C5-C6 | 1.456 |
| C6=N7 | 1.279 |
| N7-C8 | 1.414 |
| C8-F9 | 1.333 |
| C8-F10 | 1.345 |
| C8-F11 | 1.332 |

| angle | value (degrees) |
| --- | --- |
| C1-O2-C3 | 111.3 |
| O2-C3-C4 | 113.3 |
| C3-C4-C5 | 130.9 |
| C4-C5-C6 | 127.1 |
| C5-C6-N7 | 118.1 |
| C6-N7-C8 | 117.6 |
| N7-C8-F9 | 109.6 |
| N7-C8-F10 | 115.9 |
| N7-C8-F11 | 109.6 |
| F9-C8-F10 | 106.7 |
| F9-C8-F11 | 108.0 |
| F10-C8-F11 | 106.7 |

COC/C=C/C=N\CC(=O)O:

| bond | length (Å) |
| --- | --- |
| C1-O2 | 1.411 |
| O2-C3 | 1.401 |
| C3-C4 | 1.488 |
| C4=C5 | 1.338 |
| C5-C6 | 1.457 |
| C6=N7 | 1.277 |
| N7-C8 | 1.453 |
| C8-C9 | 1.522 |
| C9=O10 | 1.199 |
| C9-O11 | 1.335 |

| angle | value (degrees) |
| --- | --- |
| C1-O2-C3 | 111.5 |
| O2-C3-C4 | 110.3 |
| C3-C4-C5 | 124.5 |
| C4-C5-C6 | 120.4 |
| C5-C6-N7 | 127.4 |
| C6-N7-C8 | 119.5 |
| N7-C8-C9 | 110.3 |
| C8-C9-O10 | 122.3 |
| C8-C9-O11 | 114.6 |
| O10-C9-O11 | 123.1 |

COC/C=C\C=N/CC(=O)O:

| bond | length (Å) |
| --- | --- |
| C1-O2 | 1.411 |
| O2-C3 | 1.408 |
| C3-C4 | 1.494 |
| C4=C5 | 1.341 |
| C5-C6 | 1.458 |
| C6=N7 | 1.278 |
| N7-C8 | 1.453 |
| C8-C9 | 1.523 |
| C9=O10 | 1.199 |
| C9-O11 | 1.335 |

| angle | value (degrees) |
| --- | --- |
| C1-O2-C3 | 111.3 |
| O2-C3-C4 | 107.4 |
| C3-C4-C5 | 127.2 |
| C4-C5-C6 | 124.0 |
| C5-C6-N7 | 126.9 |
| C6-N7-C8 | 120.0 |
| N7-C8-C9 | 110.3 |
| C8-C9-O10 | 122.2 |
| C8-C9-O11 | 114.7 |
| O10-C9-O11 | 123.1 |